# Geometry of CP(C)C(=O)/C=C\[C@H](O)C(C)(C)C, C10H19O2P, calculated (gas phase, Å, at the energy minimum)

Rotational constants (GHz): 1.464, 0.316, 0.300

32
C10H19O2P
C -3.0527 2.0928 1.3037
P -1.6615 2.4119 2.4666
C -2.0642 1.2646 3.8298
C -0.3484 1.4041 1.6373
O 0.2710 0.5481 2.2564
C -0.0474 1.7536 0.2330
C 0.5310 0.9200 -0.6457
C 0.9788 -0.4904 -0.3395
O 2.1614 -0.4631 0.4442
C 1.2423 -1.3332 -1.5934
C 1.5958 -2.7512 -1.1481
C -0.0282 -1.3805 -2.4395
C 2.4009 -0.7619 -2.4083
H -2.8690 2.5906 0.3536
H -3.9587 2.5172 1.7341
H -3.2077 1.0287 1.1278
H -2.2725 0.2602 3.4639
H -2.9304 1.6473 4.3675
H -1.2217 1.2187 4.5158
H -0.3498 2.7434 -0.0876
H 0.6992 1.2950 -1.6480
H 0.1799 -0.9853 0.2270
H 1.8786 -0.1288 1.3052
H 0.7857 -3.1848 -0.5588
H 2.4976 -2.7518 -0.5404
H 1.7587 -3.3873 -2.0188
H -0.8658 -1.7794 -1.8641
H -0.3121 -0.3957 -2.8120
H 0.1247 -2.0289 -3.3027
H 3.2983 -0.6885 -1.7971
H 2.6107 -1.4139 -3.2569
H 2.1754 0.2285 -2.8053